Geometry (calculated, isolated molecules, Å, at the energy minimum):

**CC(=O)O[C@H](O)[C@@H](O)CCCO, C7H14O5**

26
CC(=O)O[C@H](O)[C@@H](O)CCCO C7H14O5
C -0.238 -2.244 -2.580
C 0.012 0.967 2.644
H -0.672 0.504 -2.233
H 0.537 2.238 -0.266
O 0.476 1.694 1.627
C 0.087 0.114 -0.281
H -1.191 -1.861 -2.962
H 0.248 2.447 4.143
O -1.384 1.960 0.240
C 0.581 1.430 3.949
H 0.136 -2.969 -3.301
H 0.967 -0.344 0.182
C 0.273 0.178 -1.790
O -0.428 -2.959 -1.377
H 1.659 -1.472 -1.970
O -1.077 -0.652 0.002
H -0.809 -2.335 -0.747
H -1.934 1.165 0.242
H 1.667 1.443 3.891
H 0.250 0.770 4.742
O -0.767 0.044 2.537
H 1.004 0.964 -1.992
H -1.134 -0.687 0.974
C 0.761 -1.101 -2.471
C -0.080 1.535 0.287
H 1.057 -0.829 -3.488

Rotational constants (GHz): 1.782, 0.478, 0.434

**O=[N+]([O-])N1CCO[C@H](Cl)C1, C4H7ClN2O3**

17
O=[N+]([O-])N1CCO[C@H](Cl)C1 C4H7ClN2O3
N -0.691 -1.899 0.924
H 1.412 -0.546 1.607
H 1.662 -0.935 -0.106
O 0.044 -2.421 1.743
O 0.732 1.491 -0.974
O -1.728 -2.366 0.487
H 0.787 1.752 1.070
H -1.997 -0.416 -0.760
H 2.324 1.392 0.255
C -0.925 -0.263 -0.796
N -0.338 -0.625 0.484
H -0.904 1.439 -2.106
C 1.085 -0.325 0.597
H -0.500 -0.872 -1.602
Cl -1.622 2.256 -0.032
C 1.268 1.147 0.300
C -0.611 1.193 -1.091

Rotational constants (GHz): 2.017, 0.824, 0.684

**CS(=O)(=O)[C@H]1CCNC(=O)C1, C6H11NO3S**

22
CS(=O)(=O)[C@H]1CCNC(=O)C1 C6H11NO3S
O 3.188 0.096 -0.939
C -0.293 1.137 0.964
H 1.051 -1.232 -1.160
C 0.645 2.228 0.489
H -0.696 -2.840 -0.970
C -1.643 -2.310 -0.923
H 0.078 0.693 1.889
H -1.868 -1.800 -1.856
C 1.001 -0.585 -0.287
H -1.278 1.558 1.156
H -2.446 -2.999 -0.670
H 0.175 2.787 -0.325
O -2.868 -0.454 0.414
H -0.740 0.480 -1.041
O -1.130 -1.801 1.573
N 1.914 1.670 0.052
C 2.127 0.421 -0.440
S -1.605 -1.135 0.394
C -0.367 0.055 -0.106
H 0.839 2.928 1.300
H 2.685 2.298 -0.105
H 1.232 -1.192 0.590

Rotational constants (GHz): 1.875, 0.641, 0.540